## Calculated reaction energies (isolated molecules, 298.15 K, machine-learned potential, ±0.03 eV)

reaction	ΔH (eV)	Gibbs energy of reaction (eV)
C#CC(Cc1cc(Cl)co1)=NC + hydrogen chloride, Cl -> C#CC(Cc1ccco1)=NC + chlorine, ClCl	1.137	1.110
C#CC=NC + 2-ethylfuran, CCc1ccco1 -> C#CC(Cc1ccco1)=NC + methane, C	-0.314	-0.227
CC(=O)C(N)(C#N)CSCCl + hydrogen chloride, Cl -> CSCC(N)(C#N)C(C)=O + chlorine, ClCl	1.180	1.135
CSCC(N)(C#N)C(C)=NO + water, O -> CSCC(N)(C#N)C(C)=O + hydroxylamine, NO	0.470	0.410